Heats of reaction (calculated, isolated molecules, 298.15 K, ±0.03 eV)

reaction: type; reaction enthalpy (eV); ΔG (eV)
- COC(=O)c1nc(CN)cs1 + ClCl (chlorine) = COC(=O)c1nc(C(N)Cl)cs1 + Cl (hydrogen chloride): chlorination of a saturated carbon; -1.459; -1.417
- COC(=O)c1nc(CN)cs1 + C (methane) = COC=O (methyl formate) + Cc1nc(CN)cs1: exchange of groups with methane; 0.198; 0.080
- COC(=O)c1nc(CN)cs1 + O[N+](=O)[O-] (nitric acid) = COC(=O)c1nc(CN)c([N+](=O)[O-])s1 + O (water): nitration of the aromatic ring with nitric acid; -0.982; -0.919
- COC(=O)c1nc(CN)cs1 + ClCl (chlorine) = NCc1csc(C(=O)OCCl)n1 + Cl (hydrogen chloride): chlorination of a saturated carbon; -1.196; -1.159
- COC(=O)c1nc(CN)cs1 + C (methane) = CN (methylamine) + COC(=O)c1nc(C)cs1: exchange of groups with methane; 0.182; 0.092
- COC(=O)c1nc(CN)cs1 + ClCl (chlorine) = COC(=O)c1nc(CN)c(Cl)s1 + Cl (hydrogen chloride): chlorination of the aromatic ring; -1.072; -1.052
- COC(=O)c1nc(CN)cs1 + O (water) = CO (methanol) + NCc1csc(C(=O)O)n1: hydrolysis of the C(=O)-O bond; 0.162; 0.120